Ar inside fullerenes (errors not measured), computed:

cage            energy of entering the empty cage (kJ/mol)
C50             11
C60             -46
C70             -44
C80 (isomer 2)  -38
C80 (isomer 4)  -37